## Calculated heats of reaction (isolated molecules, 298.15 K, ±2 kJ/mol)

reaction: type; ΔH (kJ/mol); Gibbs energy of reaction (kJ/mol)
CP(C)N1CCCO1 + ClCl ⇌ CP(C)N1CC(Cl)CO1 + Cl: chlorination of a saturated carbon; -127.4; -124.9
CP(C)N1CCCO1 + ClCl ⇌ CP(C)N1CCC(Cl)O1 + Cl: chlorination of a saturated carbon; -148.9; -145.1
C#CC=[N+]=[N-] + [H][H] ⇌ C=CC=[N+]=[N-]: hydrogenation of the C#C bond to C=C; -181.9; -144.4
C#CC=[N+]=[N-] + C ⇌ C#C + CC=[N+]=[N-]: exchange of groups with methane; 36.8; 33.7
C#CC=[N+]=[N-] + O ⇌ C#CCO + N#N: exchange of diazo nitrogen for water; -221.3; -218.8
C#CC=[N+]=[N-] + C ⇌ C#CC + C=[N+]=[N-]: exchange of groups with methane; 14.8; 12.5
CC#CC(N)=O + ClCl ⇌ NC(=O)C#CCCl + Cl: chlorination of a saturated carbon; -97.1; -92.5
CC#CC(N)=O + O ⇌ CC#CC(=O)O + N: hydrolysis of the C(=O)-N bond; 11.3; 15.7
CC#CC(N)=O + C ⇌ C#CC(N)=O + CC: exchange of groups with methane; 35.2; 37.8
CC#CC(N)=O + [H][H] ⇌ CC=CC(N)=O: hydrogenation of the C#C bond to C=C; -181.4; -140.4
COc1cccc(S)c1 + ClCl ⇌ COc1cc(S)ccc1Cl + Cl: chlorination of the aromatic ring; -114.2; -112.3
COc1cccc(S)c1 + ClCl ⇌ COc1cccc(S)c1Cl + Cl: chlorination of the aromatic ring; -115.8; -112.1
COc1cccc(S)c1 + ClCl ⇌ Sc1cccc(OCCl)c1 + Cl: chlorination of a saturated carbon; -125.2; -121.7
COc1cccc(S)c1 + O[N+](=O)[O-] ⇌ COc1cc(S)ccc1[N+](=O)[O-] + O: nitration of the aromatic ring with nitric acid; -104.0; -97.9